## Tautomeric equilibria, calculated (gas phase, 298.15 K, machine-learned potential, ±0.6 kcal/mol)

tautomer A	tautomer B	ΔH (A to B) (kcal/mol)	ΔG (A to B) (kcal/mol)
CC(C)(C)COC(=O)C(N)C(=O)O	CC(C)(C)COC(O)=C(N)C(=O)O	12.2	12.1
CC(C)(C)COC(=O)C(N)C(=O)O	CC(C)(C)COC(O)C(=N)C(=O)O	21.7	21.5
CC(C)(C)COC(=O)C(N)C(=O)O	CC(C)(C)COC(=O)C(N)=C(O)O	6.2	7.0
CC(C)(C)COC(=O)C(N)C(=O)O	CC(C)(C)COC(=O)C(=N)C(O)O	21.1	20.5
CC(C)(C)COC(=O)C(N)C(F)(F)F	CC(C)(C)COC(O)=C(N)C(F)(F)F	20.7	20.8
CC(C)(C)COC(=O)C(N)C(F)(F)F	CC(C)(C)COC(O)C(=N)C(F)(F)F	24.2	24.3